Conformers of COc1ccc(/C=C/OCCO)cc1, calculated (isolated molecules, atoms numbered as in the SMILES, hydrogens last, ±0.4 kJ/mol)

conformer	shape	relative energy (kJ/mol)
1	C1-O2-C3-C4 -180°; C5-C6-C7-C8 -23°; C7-C8-O9-C10 -3°; C8-O9-C10-C11 -175°; O9-C10-C11-O12 63°	0.0
2	C1-O2-C3-C4 1°; C5-C6-C7-C8 -27°; C7-C8-O9-C10 -3°; C8-O9-C10-C11 -175°; O9-C10-C11-O12 62°	0.4
3	C1-O2-C3-C4 2°; C5-C6-C7-C8 -24°; C7-C8-O9-C10 157°; C8-O9-C10-C11 169°; O9-C10-C11-O12 -62°	6.7
4	C1-O2-C3-C4 179°; C5-C6-C7-C8 17°; C7-C8-O9-C10 -172°; C8-O9-C10-C11 176°; O9-C10-C11-O12 -63°	7.0
5	C1-O2-C3-C4 -180°; C5-C6-C7-C8 -151°; C7-C8-O9-C10 1°; C8-O9-C10-C11 -84°; O9-C10-C11-O12 -61°	7.1